Enthalpies of isomers of C8H15NO2 (calculated, gas phase, 298.15 K, from a machine-learned potential, ±0.5 kcal/mol):

| isomer | enthalpy above the lowest of these (kcal/mol) |
| --- | --- |
| CC(C)[C@@H]1C[C@H](C(N)=O)CO1 | 0.0 |
| CO[C@@H]1CCC[C@@H]1NC(C)=O | 8.7 |
| CC/N=C(\CCC(C)=O)OC | 22.5 |
| C=CCC/C(=N\CCO)OC | 41.8 |